# Calculated reaction thermochemistry (isolated molecules, 298.15 K, from a machine-learned potential, ±3 kJ/mol)

{"reaction": "CC(=O)c1ccncc1Br + O[N+](=O)[O-] ⇌ CC(=O)c1c(Br)cncc1[N+](=O)[O-] + O", "delta_h_kj_per_mol": -105.8}
{"reaction": "CC(=O)c1ccncc1Br + C ⇌ CC + O=Cc1ccncc1Br", "delta_h_kj_per_mol": 29.6}
{"reaction": "CC(=O)c1ccncc1Br + CN ⇌ CN=C(C)c1ccncc1Br + O", "delta_h_kj_per_mol": -16.9}
{"reaction": "CC(=O)c1ccncc1Br + [H][H] ⇌ CC(O)c1ccncc1Br", "delta_h_kj_per_mol": -75.7}
{"reaction": "CC(=O)c1ccncc1Br + O ⇌ CC(O)(O)c1ccncc1Br", "delta_h_kj_per_mol": -22.1}
{"reaction": "CC(=O)c1ccncc1Br + C#N ⇌ CC(O)(C#N)c1ccncc1Br", "delta_h_kj_per_mol": -40.0}
{"reaction": "CC(=O)c1ccncc1Br + ClCl ⇌ CC(=O)c1ccnc(Cl)c1Br + Cl", "delta_h_kj_per_mol": -117.2}
{"reaction": "CC(=O)c1ccncc1Br + O[N+](=O)[O-] ⇌ CC(=O)c1ccnc([N+](=O)[O-])c1Br + O", "delta_h_kj_per_mol": -95.0}
{"reaction": "CC(=O)NCCC(C)S(C)(=O)=O + ClCl ⇌ CC(=O)NCCC(C)(Cl)S(C)(=O)=O + Cl", "delta_h_kj_per_mol": -114.4}
{"reaction": "CC(=O)NCCC(C)S(C)(=O)=O + O ⇌ CC(=O)O + CC(CCN)S(C)(=O)=O", "delta_h_kj_per_mol": 31.1}
{"reaction": "CC(=O)NCCC(C)S(C)(=O)=O + C ⇌ CC + CC(=O)NCCCS(C)(=O)=O", "delta_h_kj_per_mol": 16.5}
{"reaction": "CC(=O)NCCC(C)S(C)(=O)=O + C ⇌ CC + CC(CCNC=O)S(C)(=O)=O", "delta_h_kj_per_mol": 39.4}
{"reaction": "CC(=O)NCCC(C)S(C)(=O)=O + ClCl ⇌ CC(=O)NCCC(CCl)S(C)(=O)=O + Cl", "delta_h_kj_per_mol": -104.6}
{"reaction": "CCn1nnc(O)n1 + ClCl ⇌ Oc1nnn(CCCl)n1 + Cl", "delta_h_kj_per_mol": -109.7}
{"reaction": "CCn1nnc(O)n1 + ClCl ⇌ CC(Cl)n1nnc(O)n1 + Cl", "delta_h_kj_per_mol": -112.4}
{"reaction": "CCn1nnc(O)n1 + C ⇌ CC + Cn1nnc(O)n1", "delta_h_kj_per_mol": 20.5}
{"reaction": "CS(=O)(=O)C1CCCC([N+](=O)[O-])C1 + ClCl ⇌ O=[N+]([O-])C1CCCC(S(=O)(=O)CCl)C1 + Cl", "delta_h_kj_per_mol": -94.2}
{"reaction": "CS(=O)(=O)C1CCCC([N+](=O)[O-])C1 + 3 [H][H] ⇌ CS(=O)(=O)C1CCCC(N)C1 + 2 O", "delta_h_kj_per_mol": -433.4}
{"reaction": "CS(=O)(=O)C1CCCC([N+](=O)[O-])C1 + ClCl ⇌ CS(=O)(=O)C1CCCC([N+](=O)[O-])C1Cl + Cl", "delta_h_kj_per_mol": -110.4}
{"reaction": "CC(=O)C=CC(O)CN + BrBr ⇌ CC(=O)C(Br)C(Br)C(O)CN", "delta_h_kj_per_mol": -108.2}
{"reaction": "CC(=O)C=CC(O)CN + ClCl ⇌ CC(=O)C=CC(O)C(N)Cl + Cl", "delta_h_kj_per_mol": -142.2}
{"reaction": "CC(=O)C=CC(O)CN ⇌ CC(=O)C=CC(=O)CN + [H][H]", "delta_h_kj_per_mol": 69.7}
{"reaction": "CC(=O)C=CC(O)CN + Br ⇌ CC(=O)C(Br)CC(O)CN", "delta_h_kj_per_mol": -65.7}
{"reaction": "CC(=O)C=CC(O)CN + CN ⇌ CN=C(C)C=CC(O)CN + O", "delta_h_kj_per_mol": -1.5}
{"reaction": "CC(=O)C=CC(O)CN + [H][H] ⇌ CC(=O)CCC(O)CN", "delta_h_kj_per_mol": -116.3}
{"reaction": "CC(=O)C=CC(O)CN + O ⇌ CC(=O)C(O)CC(O)CN", "delta_h_kj_per_mol": -48.7}
{"reaction": "CC(=O)C=CC(O)CN + Cl ⇌ CC(=O)C(Cl)CC(O)CN", "delta_h_kj_per_mol": -52.5}
{"reaction": "ClCc1cccc(-c2cccs2)c1 + O ⇌ OCc1cccc(-c2cccs2)c1 + Cl", "delta_h_kj_per_mol": 24.5}
{"reaction": "ClCc1cccc(-c2cccs2)c1 + ClCl ⇌ ClCc1cc(Cl)cc(-c2cccs2)c1 + Cl", "delta_h_kj_per_mol": -121.3}
{"reaction": "ClCc1cccc(-c2cccs2)c1 + O[N+](=O)[O-] ⇌ O=[N+]([O-])c1ccsc1-c1cccc(CCl)c1 + O", "delta_h_kj_per_mol": -107.7}
{"reaction": "ClCc1cccc(-c2cccs2)c1 + ClCl ⇌ ClCc1ccc(Cl)c(-c2cccs2)c1 + Cl", "delta_h_kj_per_mol": -112.9}
{"reaction": "ClCc1cccc(-c2cccs2)c1 + C ⇌ CCl + Cc1cccc(-c2cccs2)c1", "delta_h_kj_per_mol": 12.8}
{"reaction": "ClCc1cccc(-c2cccs2)c1 + O[N+](=O)[O-] ⇌ O=[N+]([O-])c1cc(CCl)cc(-c2cccs2)c1 + O", "delta_h_kj_per_mol": -124.1}
{"reaction": "ClCc1cccc(-c2cccs2)c1 + ClCl ⇌ ClC(Cl)c1cccc(-c2cccs2)c1 + Cl", "delta_h_kj_per_mol": -108.9}